## Bonds broken and formed, computed (isolated molecules, 298.15 K, bond dissociation enthalpies in kcal/mol, from a machine-learned potential, ±0.5 kcal/mol)

O=C1C=CC(=O)C(CO)=C1 + CCl → COCC1=CC(=O)C=CC1=O + Cl
Broken: O-H in O=C1C=CC(=O)C(CO)=C1 106.2, C-Cl in CCl 83.6
Formed: O-C in COCC1=CC(=O)C=CC1=O 84.7, H-Cl in Cl 103.0
ΔH = 189.8 - 187.7 = 2.1 kcal/mol